Geometry of C#CC(=S)CC(N)=O, C5H5NOS, calculated (gas phase, Å, at the energy minimum)

13
C#CC(=S)CC(N)=O
H -1.444 0.348 -0.060
C 0.125 -0.753 0.922
S 0.210 -0.979 -2.820
C -0.745 -0.458 -0.295
H -1.314 -1.354 -0.540
O 1.310 -0.993 0.837
H 1.815 3.185 -1.143
H -0.050 -1.025 2.930
C 0.090 -0.063 -1.483
C 1.315 2.253 -1.237
N -0.545 -0.745 2.104
H -1.534 -0.600 2.151
C 0.769 1.183 -1.367

Rotational constants (GHz): 2.461, 1.206, 0.952